## Bond dissociation enthalpy by substituent, computed (isolated molecules, 298.15 K, ±2 kJ/mol)

| substituent | molecule | product | bond dissociation enthalpy (kJ/mol) |
| --- | --- | --- | --- |
| benzyl | CC(C)(C)C(C)(C)CCc1ccccc1 | [CH2]C(C)(CCc1ccccc1)C(C)(C)C + [H] | 421 |
| dimethylamino | CN(C)CC(C)(C)C(C)(C)C | [CH2]C(C)(CN(C)C)C(C)(C)C + [H] | 422 |
| aminomethyl | CC(C)(C)C(C)(C)CCN | [CH2]C(C)(CCN)C(C)(C)C + [H] | 423 |
| methylthio | CSCC(C)(C)C(C)(C)C | [CH2]C(C)(CSC)C(C)(C)C + [H] | 423 |
| trifluoromethyl | CC(C)(C)C(C)(C)CC(F)(F)F | [CH2]C(C)(CC(F)(F)F)C(C)(C)C + [H] | 423 |
| carboxy | CC(C)(C)C(C)(C)CC(=O)O | [CH2]C(C)(CC(=O)O)C(C)(C)C + [H] | 425 |
| formyl | CC(C)(C)C(C)(C)CC=O | [CH2]C(C)(CC=O)C(C)(C)C + [H] | 425 |
| methylsulfonyl | CC(C)(C)C(C)(C)CS(C)(=O)=O | [CH2]C(C)(CS(C)(=O)=O)C(C)(C)C + [H] | 425 |
| nitro | CC(C)(C)C(C)(C)C[N+](=O)[O-] | [CH2]C(C)(C[N+](=O)[O-])C(C)(C)C + [H] | 426 |
| methoxy | COCC(C)(C)C(C)(C)C | [CH2]C(C)(COC)C(C)(C)C + [H] | 426 |
| chloro | CC(C)(C)C(C)(C)CCl | [CH2]C(C)(CCl)C(C)(C)C + [H] | 426 |
| methoxycarbonyl | COC(=O)CC(C)(C)C(C)(C)C | [CH2]C(C)(CC(=O)OC)C(C)(C)C + [H] | 426 |

| substituent | molecule | product | bond dissociation enthalpy (kJ/mol) |
| --- | --- | --- | --- |
| aminomethyl | NCCNC(=O)OCCl | NCCNC([O])=O + [CH2]Cl | 354 |
| hydroxymethyl | O=C(NCCO)OCCl | [O]C(=O)NCCO + [CH2]Cl | 354 |
| fluoro | O=C(NCF)OCCl | [O]C(=O)NCF + [CH2]Cl | 354 |
| ethyl | CCCNC(=O)OCCl | CCCNC([O])=O + [CH2]Cl | 357 |
| H | CNC(=O)OCCl | CNC([O])=O + [CH2]Cl | 357 |
| vinyl | C=CCNC(=O)OCCl | C=CCNC([O])=O + [CH2]Cl | 358 |
| isopropyl | CC(C)CNC(=O)OCCl | CC(C)CNC([O])=O + [CH2]Cl | 364 |
| phenyl | O=C(NCc1ccccc1)OCCl | [O]C(=O)NCc1ccccc1 + [CH2]Cl | 364 |
| methoxycarbonyl | COC(=O)CNC(=O)OCCl | COC(=O)CNC([O])=O + [CH2]Cl | 365 |
| carbamoyl | NC(=O)CNC(=O)OCCl | NC(=O)CNC([O])=O + [CH2]Cl | 365 |
| acetamido | CC(=O)NCNC(=O)OCCl | CC(=O)NCNC([O])=O + [CH2]Cl | 367 |
| chloro | O=C(NCCl)OCCl | [O]C(=O)NCCl + [CH2]Cl | 368 |

| substituent | molecule | product | bond dissociation enthalpy (kJ/mol) |
| --- | --- | --- | --- |
| phenyl | c1ccc(-c2ccnc(C3CC3)n2)cc1 | [c]1cnc(C2CC2)nc1-c1ccccc1 + [H] | 474 |
| tert-butyl | CC(C)(C)c1ccnc(C2CC2)n1 | CC(C)(C)c1[c]cnc(C2CC2)n1 + [H] | 475 |
| acetoxy | CC(=O)Oc1ccnc(C2CC2)n1 | CC(=O)Oc1[c]cnc(C2CC2)n1 + [H] | 481 |
| methylthio | CSc1ccnc(C2CC2)n1 | CSc1[c]cnc(C2CC2)n1 + [H] | 482 |
| 2-oxopropyl | CC(=O)Cc1ccnc(C2CC2)n1 | CC(=O)Cc1[c]cnc(C2CC2)n1 + [H] | 482 |
| methoxy | COc1ccnc(C2CC2)n1 | COc1[c]cnc(C2CC2)n1 + [H] | 486 |
| cyano | N#Cc1ccnc(C2CC2)n1 | N#Cc1[c]cnc(C2CC2)n1 + [H] | 486 |
| methoxycarbonyl | COC(=O)c1ccnc(C2CC2)n1 | COC(=O)c1[c]cnc(C2CC2)n1 + [H] | 488 |
| formyl | O=Cc1ccnc(C2CC2)n1 | O=Cc1[c]cnc(C2CC2)n1 + [H] | 488 |
| carboxy | O=C(O)c1ccnc(C2CC2)n1 | O=C(O)c1[c]cnc(C2CC2)n1 + [H] | 491 |
| ethynyl | C#Cc1ccnc(C2CC2)n1 | C#Cc1[c]cnc(C2CC2)n1 + [H] | 503 |
| chloro | Clc1ccnc(C2CC2)n1 | Clc1[c]cnc(C2CC2)n1 + [H] | 506 |